Conformers, calculated (isolated molecules, atoms numbered as in the SMILES, hydrogens last, machine-learned potential, ±0.4 kJ/mol):

**C[Si](C)(C)[C@H](O)/C=C\C(=O)C(N)=O**

| conformer | shape | energy above the lowest (kJ/mol) |
| --- | --- | --- |
| 1 | C1-Si2-C5-O6 178°; Si2-C5-O6-H24 170°; Si2-C5-C7-C8 -91°; C7-C8-C9-O10 8°; C8-C9-C11-N12 178° | 0.00 |
| 2 | C1-Si2-C5-O6 50°; Si2-C5-O6-H24 -49°; Si2-C5-C7-C8 -86°; C7-C8-C9-O10 8°; C8-C9-C11-N12 177° | 6.30 |
| 3 | C1-Si2-C5-O6 147°; Si2-C5-O6-H24 -36°; Si2-C5-C7-C8 -80°; C7-C8-C9-O10 11°; C8-C9-C11-N12 177° | 6.76 |
| 4 | C1-Si2-C5-O6 -62°; Si2-C5-O6-H24 171°; Si2-C5-C7-C8 -128°; C7-C8-C9-O10 142°; C8-C9-C11-N12 170°; hydrogen bond O6-H···O13 2.03 Å | 10.22 |

**C[Si](C)(C)[C@H](O)/C=C/C(=O)[C@H]1CO1**

| conformer | shape | energy above the lowest (kJ/mol) |
| --- | --- | --- |
| 1 | C1-Si2-C5-O6 60°; Si2-C5-O6-H24 -178°; Si2-C5-C7-C8 106°; C7-C8-C9-O10 -3°; C8-C9-C11-C12 -46° | 0.00 |
| 2 | C1-Si2-C5-O6 -176°; Si2-C5-O6-H24 59°; Si2-C5-C7-C8 110°; C7-C8-C9-O10 -3°; C8-C9-C11-C12 -47° | 6.58 |
| 3 | C1-Si2-C5-O6 59°; Si2-C5-O6-H24 -180°; Si2-C5-C7-C8 108°; C7-C8-C9-O10 -174°; C8-C9-C11-C12 -138° | 12.95 |
| 4 | C1-Si2-C5-O6 -174°; Si2-C5-O6-H24 178°; Si2-C5-C7-C8 -98°; C7-C8-C9-O10 -174°; C8-C9-C11-C12 -144° | 16.50 |

**C[Si](C)(C)[C@H](O)/C=C/C(=O)[C@@H]1CO1**

| conformer | shape | energy above the lowest (kJ/mol) |
| --- | --- | --- |
| 1 | C1-Si2-C5-O6 -180°; Si2-C5-O6-H24 -178°; Si2-C5-C7-C8 106°; C7-C8-C9-O10 4°; C8-C9-C11-C12 48° | 0.00 |
| 2 | C1-Si2-C5-O6 66°; Si2-C5-O6-H24 55°; Si2-C5-C7-C8 111°; C7-C8-C9-O10 5°; C8-C9-C11-C12 46° | 4.20 |
| 3 | C1-Si2-C5-O6 178°; Si2-C5-O6-H24 -179°; Si2-C5-C7-C8 108°; C7-C8-C9-O10 -164°; C8-C9-C11-C12 52° | 4.82 |
| 4 | C1-Si2-C5-O6 -176°; Si2-C5-O6-H24 55°; Si2-C5-C7-C8 110°; C7-C8-C9-O10 176°; C8-C9-C11-C12 138° | 14.91 |
| 5 | C1-Si2-C5-O6 -172°; Si2-C5-O6-H24 -179°; Si2-C5-C7-C8 -97°; C7-C8-C9-O10 176°; C8-C9-C11-C12 142° | 16.45 |

**C[Si](C)(C)[C@H](O)/C=C\C(=O)[C@H]1CO1**

| conformer | shape | energy above the lowest (kJ/mol) |
| --- | --- | --- |
| 1 | C1-Si2-C5-O6 56°; Si2-C5-O6-H24 168°; Si2-C5-C7-C8 -89°; C7-C8-C9-O10 4°; C8-C9-C11-C12 -50° | 0.00 |
| 2 | C1-Si2-C5-O6 -60°; Si2-C5-O6-H24 66°; Si2-C5-C7-C8 -88°; C7-C8-C9-O10 5°; C8-C9-C11-C12 -51° | 3.60 |
| 3 | C1-Si2-C5-O6 -95°; Si2-C5-O6-H24 -32°; Si2-C5-C7-C8 -77°; C7-C8-C9-O10 9°; C8-C9-C11-C12 -50° | 6.02 |